A molecule relaxed and distorted: calculated positions (nm); atoms in the order of the SMILES, hydrogens last

C[C@H]1C[C@H]1S

Relaxed:
13
positions
C 0.0841 -0.1117 0.0588
C -0.0403 -0.0277 0.0515
C -0.0320 0.1217 0.0610
C -0.0728 0.0571 -0.0690
S 0.0395 0.0741 -0.2060
H 0.1093 -0.1330 0.1626
H 0.1684 -0.0607 0.0128
H 0.0702 -0.2069 0.0073
H -0.1279 -0.0722 0.0970
H 0.0672 0.1645 0.0644
H -0.1074 0.1759 0.1159
H -0.1771 0.0650 -0.0957
H 0.0189 -0.0463 -0.2609

68.7 kJ/mol higher:
13
positions
C 0.0877 -0.1182 0.0595
C -0.0387 -0.0313 0.0472
C -0.0262 0.1222 0.0623
C -0.0709 0.0595 -0.0691
S 0.0414 0.0736 -0.2080
H 0.1147 -0.1401 0.1685
H 0.1682 -0.0605 0.0165
H 0.0657 -0.2168 0.0077
H -0.1272 -0.0786 0.1058
H 0.0605 0.1621 0.0641
H -0.1047 0.1724 0.1136
H -0.1732 0.0651 -0.1010
H 0.0151 -0.0466 -0.2558